# Bond strengths of CC(=O)Oc1ccc2ccc(S)cc2n1, computed (isolated molecules, 298.15 K, ±3 kJ/mol)

bond: radicals formed; bond dissociation enthalpy (kJ/mol)
C-H: CC(=O)Oc1ccc2ccc(S)[c]c2n1 + [H] (hydrogen atom); 482.1
C-H: CC(=O)Oc1[c]cc2ccc(S)cc2n1 + [H] (hydrogen atom); 478.6
C-H: CC(=O)Oc1ccc2c[c]c(S)cc2n1 + [H] (hydrogen atom); 474.8
C-H: CC(=O)Oc1c[c]c2ccc(S)cc2n1 + [H] (hydrogen atom); 473.6
C-H: CC(=O)Oc1ccc2[c]cc(S)cc2n1 + [H] (hydrogen atom); 473.2
C-H: [CH2]C(=O)Oc1ccc2ccc(S)cc2n1 + [H] (hydrogen atom); 413.6
C-O: CC([O])=O + Sc1ccc2cc[c]nc2c1; 409.5
C-C: [CH3] (methyl radical) + O=[C]Oc1ccc2ccc(S)cc2n1; 384.9
C-S: CC(=O)Oc1ccc2cc[c]cc2n1 + [SH] (sulfanyl radical); 369.0
S-H: CC(=O)Oc1ccc2ccc([S])cc2n1 + [H] (hydrogen atom); 339.8
C-O: C[C]=O (acetyl radical) + [O]c1ccc2ccc(S)cc2n1; 337.0